Geometry, calculated (isolated molecules, Å, at the energy minimum)

17
C4H8FNO2S
C 0.9549 1.0512 1.6577
C -1.0056 -1.4331 -0.9101
O -1.4151 1.1285 0.5918
H -0.4598 1.1076 -1.4325
H 1.3669 1.4701 0.7443
H -1.8656 -0.7824 -1.0183
S -0.5502 0.2151 1.2842
H 1.6408 0.3444 2.1165
H 0.5189 -1.8280 0.6767
C 0.3011 0.4371 -1.8292
H 0.6909 1.8349 2.3641
H -1.1491 -2.4747 -1.1533
H 0.1956 0.3101 -2.9042
C -0.0519 -1.0651 0.1645
F 1.5302 1.0125 -1.5814
O -1.0045 -0.4504 2.4674
N 0.3026 -0.8778 -1.2382
SMILES: CS(=O)(=O)[C@H]1C[N@@]1CF

14
C3H6ClNO2S
Cl 0.7251 2.8578 0.3780
H 0.7738 1.7884 -2.1182
O -1.4580 -1.2100 -0.7415
C -0.4410 -1.0714 1.6433
C 0.6004 0.3499 -0.4784
H -1.0750 -0.2112 1.8370
S -0.1818 -1.1943 -0.0942
C 0.0686 1.1650 -1.5899
N -0.2390 1.5238 -0.1956
O 0.7850 -2.2169 -0.3561
H 0.5217 -0.9833 2.1392
H -0.9372 -1.9932 1.9379
H -0.7944 0.8022 -2.1282
H 1.6519 0.3931 -0.2333
SMILES: CS(=O)(=O)[C@H]1C[N@]1Cl

26
C9H10N2O4S
C -1.5834 -1.7222 2.2318
H -1.8176 0.4077 -0.3787
H 1.2716 3.0836 -0.9363
O -0.8585 2.1862 -2.5728
H 2.8284 0.6034 -1.0476
C -0.2076 -1.7779 2.3876
O -3.6398 -2.4270 2.9900
H 2.1386 -1.0891 -0.8870
C 0.7165 0.3373 -1.7345
H 1.3133 3.9173 -2.5180
H 2.5802 2.7282 -2.1232
O -1.8713 -3.1923 3.9802
O 1.0149 1.4732 -4.0411
C 1.9535 -0.0285 -1.0037
C -2.1852 -0.9494 1.2483
N -2.4289 -2.5062 3.1355
H 1.6675 -1.0595 1.6326
C 0.0063 -0.2622 0.5306
C 0.5919 -1.0384 1.5285
C -1.3820 -0.2130 0.3931
N 0.8047 0.5408 -0.3097
H 0.0873 -0.4629 -2.1124
H -3.2603 -0.9340 1.1654
C 1.5370 2.9957 -1.9855
S 0.5061 1.7812 -2.7390
H 0.2167 -2.3919 3.1660
SMILES: CS(=O)(=O)[C@H]1CN1c1ccc([N+](=O)[O-])cc1

17
C4H7F2NO2S
H 2.0143 -2.2524 1.3600
C 0.0839 1.8153 -1.2896
S -0.0743 -1.3459 0.9743
H 2.0855 -0.9270 0.1644
O -0.6570 -1.5436 2.2584
N -0.4012 0.2387 0.5427
C -1.7279 0.4493 -0.0599
H -2.3566 -0.4210 -0.1867
C 1.6732 -1.2495 1.1166
H -0.0886 2.5994 -0.5538
F -0.4251 2.2081 -2.4820
H 1.9166 -0.5516 1.9107
H -0.3359 -0.3191 -1.5732
F 1.4247 1.6699 -1.4523
C -0.5131 0.5061 -0.8950
H -2.2136 1.3565 0.2659
O -0.4048 -2.2331 -0.1007
SMILES: CS(=O)(=O)[N@]1C[C@H]1C(F)F

21
C6H11NO2S
H -1.9450 0.9559 -0.6382
H 2.2168 0.2294 -0.6857
O -1.1086 -2.2229 1.4390
O 1.2411 -1.4794 1.6238
C -0.5751 -0.2172 2.9999
H -2.3523 -0.7476 -0.0450
H 2.5838 0.4637 -2.4615
H 0.2031 -0.0740 -3.0017
C -1.6066 -0.0323 -0.3630
H 0.1205 0.6113 3.0821
N -0.3416 -0.0146 0.3983
C 1.8611 0.5224 -1.6629
H -0.4872 -0.8854 3.8526
H -0.3135 -1.6434 -1.0304
C 0.8260 1.6122 -1.7137
C 0.4316 0.1893 -1.9780
H 0.5241 2.0393 -0.7692
C -0.3676 -0.5618 -0.9717
H -1.5985 0.1313 2.8956
H 0.8386 2.2901 -2.5528
S -0.1504 -1.1662 1.5824
SMILES: CS(=O)(=O)[N@]1C[C@H]1C1CC1

24
C7H13NO2S
C 1.0880 0.0214 0.3593
C -0.9011 -0.5538 1.9727
O 2.0196 1.3581 -2.1894
S 0.6799 0.8537 -2.1072
C -1.3570 -2.0186 1.7868
N 0.1667 0.7604 -0.5297
H -0.2569 3.0032 -2.1519
H -2.3895 -2.1905 1.4945
C -0.4158 2.0872 -2.7136
H -0.8675 -0.1506 2.9826
H -0.1608 2.2351 -3.7597
H 1.1687 -1.2403 2.0573
H 0.2881 -3.1081 0.6614
C 0.9609 1.4886 0.4800
H 0.3536 1.9035 1.2717
H -1.4679 0.1157 1.3270
H 1.7777 2.0931 0.1112
H -1.1311 -2.6182 2.6671
O 0.3629 -0.3985 -2.7140
H -0.6534 -1.9375 -0.2881
H 2.0004 -0.3199 -0.1183
H -1.4345 1.7287 -2.6083
C 0.4376 -0.9379 1.3052
C -0.2684 -2.1749 0.7031
SMILES: CS(=O)(=O)[N@]1C[C@H]1C1CCC1